# Calculated reaction energies (isolated molecules, 298.15 K, machine-learned potential, ±0.9 kcal/mol)

reaction: type, ΔH (kcal/mol), ΔG (kcal/mol)
FCOc1cccc(-c2ccccc2)c1 + ClCl → FC(Cl)Oc1cccc(-c2ccccc2)c1 + Cl: chlorination of a saturated carbon, -29.3, -28.4
FCOc1cccc(-c2ccccc2)c1 + ClCl → FCOc1cccc(-c2ccccc2)c1Cl + Cl: chlorination of the aromatic ring, -25.3, -24.5
FCOc1cccc(-c2ccccc2)c1 + O[N+](=O)[O-] → O=[N+]([O-])c1cc(OCF)cc(-c2ccccc2)c1 + O: nitration of the aromatic ring with nitric acid, -29.8, -28.3
FCOc1cccc(-c2ccccc2)c1 + ClCl → FCOc1cc(Cl)cc(-c2ccccc2)c1 + Cl: chlorination of the aromatic ring, -29.1, -28.6
FCOc1cccc(-c2ccccc2)c1 + O[N+](=O)[O-] → O=[N+]([O-])c1cccc(-c2cccc(OCF)c2)c1 + O: nitration of the aromatic ring with nitric acid, -30.5, -28.9